# Dissociation curves, computed (gas phase, molecules kept rigid in the shapes that they have in contact, zero with the same shapes far apart, ±0.1 kcal/mol)

## CCCN=O and formaldehyde, C=O, N···C

{"distance_angstrom": 2.52, "energy_kcal_per_mol": -2.0}
{"distance_angstrom": 2.72, "energy_kcal_per_mol": -3.3}
{"distance_angstrom": 2.92, "energy_kcal_per_mol": -3.7}
{"distance_angstrom": 3.12, "energy_kcal_per_mol": -3.5}
{"distance_angstrom": 3.32, "energy_kcal_per_mol": -3.1}
{"distance_angstrom": 3.62, "energy_kcal_per_mol": -2.4}
{"distance_angstrom": 3.92, "energy_kcal_per_mol": -1.9}
{"distance_angstrom": 4.42, "energy_kcal_per_mol": -1.2}
{"distance_angstrom": 4.92, "energy_kcal_per_mol": -0.8}
{"distance_angstrom": 5.92, "energy_kcal_per_mol": -0.4}
{"distance_angstrom": 6.92, "energy_kcal_per_mol": -0.2}
{"distance_angstrom": 8.92, "energy_kcal_per_mol": -0.1}

## C=CCCSC and methyl formate, COC=O, S···H

{"distance_angstrom": 2.48, "energy_kcal_per_mol": -2.8}
{"distance_angstrom": 2.68, "energy_kcal_per_mol": -4.7}
{"distance_angstrom": 2.88, "energy_kcal_per_mol": -5.2}
{"distance_angstrom": 3.08, "energy_kcal_per_mol": -4.9}
{"distance_angstrom": 3.28, "energy_kcal_per_mol": -4.3}
{"distance_angstrom": 3.58, "energy_kcal_per_mol": -3.4}
{"distance_angstrom": 3.88, "energy_kcal_per_mol": -2.5}
{"distance_angstrom": 4.38, "energy_kcal_per_mol": -1.5}
{"distance_angstrom": 4.88, "energy_kcal_per_mol": -0.9}
{"distance_angstrom": 5.88, "energy_kcal_per_mol": -0.4}
{"distance_angstrom": 6.88, "energy_kcal_per_mol": -0.2}
{"distance_angstrom": 8.88, "energy_kcal_per_mol": -0.1}

## C[S@@](=O)C=C=O and toluene, Cc1ccccc1, S···C

{"distance_angstrom": 3.65, "energy_kcal_per_mol": -3.6}
{"distance_angstrom": 3.85, "energy_kcal_per_mol": -6.4}
{"distance_angstrom": 4.05, "energy_kcal_per_mol": -7.0}
{"distance_angstrom": 4.25, "energy_kcal_per_mol": -6.6}
{"distance_angstrom": 4.45, "energy_kcal_per_mol": -5.8}
{"distance_angstrom": 4.75, "energy_kcal_per_mol": -4.6}
{"distance_angstrom": 5.05, "energy_kcal_per_mol": -3.5}
{"distance_angstrom": 5.55, "energy_kcal_per_mol": -2.2}
{"distance_angstrom": 6.05, "energy_kcal_per_mol": -1.4}
{"distance_angstrom": 7.05, "energy_kcal_per_mol": -0.6}
{"distance_angstrom": 8.05, "energy_kcal_per_mol": -0.3}
{"distance_angstrom": 10.05, "energy_kcal_per_mol": -0.1}

## C=C[C@@H](O)CCl and 2-pyridone, O=c1cccc[nH]1, C···O

{"distance_angstrom": 2.78, "energy_kcal_per_mol": -3.4}
{"distance_angstrom": 2.98, "energy_kcal_per_mol": -6.1}
{"distance_angstrom": 3.18, "energy_kcal_per_mol": -6.7}
{"distance_angstrom": 3.38, "energy_kcal_per_mol": -6.4}
{"distance_angstrom": 3.58, "energy_kcal_per_mol": -5.7}
{"distance_angstrom": 3.88, "energy_kcal_per_mol": -4.5}
{"distance_angstrom": 4.18, "energy_kcal_per_mol": -3.5}
{"distance_angstrom": 4.68, "energy_kcal_per_mol": -2.3}
{"distance_angstrom": 5.18, "energy_kcal_per_mol": -1.5}
{"distance_angstrom": 6.18, "energy_kcal_per_mol": -0.8}
{"distance_angstrom": 7.18, "energy_kcal_per_mol": -0.5}
{"distance_angstrom": 9.18, "energy_kcal_per_mol": -0.2}

## methanol, CO and acetamide, CC(N)=O, H···O

{"distance_angstrom": 1.45, "energy_kcal_per_mol": -4.2}
{"distance_angstrom": 1.65, "energy_kcal_per_mol": -9.9}
{"distance_angstrom": 1.85, "energy_kcal_per_mol": -11.1}
{"distance_angstrom": 2.05, "energy_kcal_per_mol": -10.4}
{"distance_angstrom": 2.25, "energy_kcal_per_mol": -9.0}
{"distance_angstrom": 2.55, "energy_kcal_per_mol": -6.8}
{"distance_angstrom": 2.85, "energy_kcal_per_mol": -5.0}
{"distance_angstrom": 3.35, "energy_kcal_per_mol": -2.9}
{"distance_angstrom": 3.85, "energy_kcal_per_mol": -1.8}
{"distance_angstrom": 4.85, "energy_kcal_per_mol": -0.8}
{"distance_angstrom": 5.85, "energy_kcal_per_mol": -0.4}
{"distance_angstrom": 7.85, "energy_kcal_per_mol": -0.2}

## C=C[C@@H]1C[C@@H]1N and trimethylamine, CN(C)C, H···N

{"distance_angstrom": 1.79, "energy_kcal_per_mol": -3.2}
{"distance_angstrom": 1.99, "energy_kcal_per_mol": -6.0}
{"distance_angstrom": 2.19, "energy_kcal_per_mol": -6.6}
{"distance_angstrom": 2.39, "energy_kcal_per_mol": -6.3}
{"distance_angstrom": 2.59, "energy_kcal_per_mol": -5.5}
{"distance_angstrom": 2.89, "energy_kcal_per_mol": -4.3}
{"distance_angstrom": 3.19, "energy_kcal_per_mol": -3.3}
{"distance_angstrom": 3.69, "energy_kcal_per_mol": -2.0}
{"distance_angstrom": 4.19, "energy_kcal_per_mol": -1.2}
{"distance_angstrom": 5.19, "energy_kcal_per_mol": -0.5}
{"distance_angstrom": 6.19, "energy_kcal_per_mol": -0.2}
{"distance_angstrom": 8.19, "energy_kcal_per_mol": -0.1}